Enthalpies of isomers of C10H11ClO (computed, gas phase, 298.15 K, from a machine-learned potential, ±0.5 kcal/mol)

isomer,relative enthalpy (kcal/mol)
CO[C@H]1C[C@H]1c1ccc(Cl)cc1,34.7
COc1ccc([C@H]2C[C@@H]2Cl)cc1,33.2
ClC[C@H]1O[C@@H]1Cc1ccccc1,27.2
CC[C@H]1O[C@@H]1c1ccc(Cl)cc1,24.7
OC[C@H]1C[C@@H]1c1ccc(Cl)cc1,24.1
Cc1ccc(CC(=O)CCl)cc1,2.3
O=C(CCCl)Cc1ccccc1,2.1
CCCC(=O)c1ccc(Cl)cc1,0.0